**Calculated bond lengths and angles (gas phase, atoms numbered as in the SMILES, hydrogens last)**

O=C(O)[C@]12CCCCC[C@@H]1NCNC2

bond	length (Å)
O1=C2	1.204
C2-O3	1.339
C2-C4	1.529
C4-C5	1.533
C5-C6	1.531
C6-C7	1.527
C7-C8	1.528
C8-C9	1.525
C9-C10	1.523
C10-N11	1.472
N11-C12	1.469
C12-N13	1.438
N13-C14	1.452
C10-C4	1.546
C14-C4	1.556

angle	value (degrees)
O1-C2-O3	121.1
O1-C2-C4	122.2
O3-C2-C4	116.6
C2-C4-C5	111.3
C2-C4-C10	114.6
C2-C4-C14	106.3
C5-C4-C10	111.4
C5-C4-C14	106.2
C10-C4-C14	106.5
C4-C5-C6	118.8
C5-C6-C7	116.2
C6-C7-C8	114.9
C7-C8-C9	112.8
C8-C9-C10	116.5

O=C(O)[C@]12CCCCSC[C@H]1COC2

bond	length (Å)
O1=C2	1.202
C2-O3	1.351
C2-C4	1.522
C4-C5	1.534
C5-C6	1.525
C6-C7	1.524
C7-C8	1.533
C8-S9	1.805
S9-C10	1.806
C10-C11	1.532
C11-C12	1.554
C12-O13	1.423
O13-C14	1.409
C11-C4	1.551
C14-C4	1.530

angle	value (degrees)
O1-C2-O3	122.0
O1-C2-C4	126.4
O3-C2-C4	111.6
C2-C4-C5	109.1
C2-C4-C11	108.7
C2-C4-C14	107.8
C5-C4-C11	119.3
C5-C4-C14	110.7
C11-C4-C14	100.6
C4-C5-C6	116.4
C5-C6-C7	115.4
C6-C7-C8	113.1
C7-C8-S9	116.1
C8-S9-C10	105.4